# Enthalpies of homolysis (computed, gas phase, 298.15 K, from a machine-learned potential, ±0.6 kcal/mol)

## COC(=O)c1cccc2ccc(CN)cc12

{"bond": "C-O", "radicals_formed": "[CH3] (methyl radical) + NCc1ccc2cccc(C([O])=O)c2c1", "enthalpy_of_homolysis_kcal_per_mol": 86.0}
{"bond": "C-O", "radicals_formed": "C[O] (methoxy radical) + NCc1ccc2cccc([C]=O)c2c1", "enthalpy_of_homolysis_kcal_per_mol": 98.0}
{"bond": "C-C", "radicals_formed": "CO[C]=O + NCc1ccc2ccc[c]c2c1", "enthalpy_of_homolysis_kcal_per_mol": 105.6}
{"bond": "C-C", "radicals_formed": "COC(=O)c1cccc2cc[c]cc12 + [CH2]N", "enthalpy_of_homolysis_kcal_per_mol": 95.8}
{"bond": "C-N", "radicals_formed": "[CH2]c1ccc2cccc(C(=O)OC)c2c1 + [NH2] (amino radical)", "enthalpy_of_homolysis_kcal_per_mol": 72.5}
{"bond": "C-H", "radicals_formed": "[CH2]OC(=O)c1cccc2ccc(CN)cc12 + [H] (hydrogen atom)", "enthalpy_of_homolysis_kcal_per_mol": 99.0}
{"bond": "C-H", "radicals_formed": "COC(=O)c1[c]ccc2ccc(CN)cc12 + [H] (hydrogen atom)", "enthalpy_of_homolysis_kcal_per_mol": 112.9}
{"bond": "C-H", "radicals_formed": "COC(=O)c1c[c]cc2ccc(CN)cc12 + [H] (hydrogen atom)", "enthalpy_of_homolysis_kcal_per_mol": 113.1}
{"bond": "C-H", "radicals_formed": "COC(=O)c1cc[c]c2ccc(CN)cc12 + [H] (hydrogen atom)", "enthalpy_of_homolysis_kcal_per_mol": 112.9}
{"bond": "C-H", "radicals_formed": "COC(=O)c1cccc2[c]cc(CN)cc12 + [H] (hydrogen atom)", "enthalpy_of_homolysis_kcal_per_mol": 112.8}
{"bond": "C-H", "radicals_formed": "COC(=O)c1cccc2c[c]c(CN)cc12 + [H] (hydrogen atom)", "enthalpy_of_homolysis_kcal_per_mol": 112.8}
{"bond": "C-H", "radicals_formed": "COC(=O)c1cccc2ccc([CH]N)cc12 + [H] (hydrogen atom)", "enthalpy_of_homolysis_kcal_per_mol": 79.5}
{"bond": "N-H", "radicals_formed": "COC(=O)c1cccc2ccc(C[NH])cc12 + [H] (hydrogen atom)", "enthalpy_of_homolysis_kcal_per_mol": 100.2}
{"bond": "C-H", "radicals_formed": "COC(=O)c1cccc2ccc(CN)[c]c12 + [H] (hydrogen atom)", "enthalpy_of_homolysis_kcal_per_mol": 112.2}

## COC(=O)c1cccc2ccc(CO)cc12

{"bond": "C-O", "radicals_formed": "[CH3] (methyl radical) + [O]C(=O)c1cccc2ccc(CO)cc12", "enthalpy_of_homolysis_kcal_per_mol": 86.4}
{"bond": "C-O", "radicals_formed": "C[O] (methoxy radical) + O=[C]c1cccc2ccc(CO)cc12", "enthalpy_of_homolysis_kcal_per_mol": 98.3}
{"bond": "C-C", "radicals_formed": "CO[C]=O + OCc1ccc2ccc[c]c2c1", "enthalpy_of_homolysis_kcal_per_mol": 105.7}
{"bond": "C-C", "radicals_formed": "COC(=O)c1cccc2cc[c]cc12 + [CH2]O", "enthalpy_of_homolysis_kcal_per_mol": 99.8}
{"bond": "C-O", "radicals_formed": "[CH2]c1ccc2cccc(C(=O)OC)c2c1 + [OH] (hydroxyl radical)", "enthalpy_of_homolysis_kcal_per_mol": 80.7}
{"bond": "C-H", "radicals_formed": "[CH2]OC(=O)c1cccc2ccc(CO)cc12 + [H] (hydrogen atom)", "enthalpy_of_homolysis_kcal_per_mol": 99.1}
{"bond": "C-H", "radicals_formed": "COC(=O)c1[c]ccc2ccc(CO)cc12 + [H] (hydrogen atom)", "enthalpy_of_homolysis_kcal_per_mol": 113.0}
{"bond": "C-H", "radicals_formed": "COC(=O)c1c[c]cc2ccc(CO)cc12 + [H] (hydrogen atom)", "enthalpy_of_homolysis_kcal_per_mol": 113.2}
{"bond": "C-H", "radicals_formed": "COC(=O)c1cc[c]c2ccc(CO)cc12 + [H] (hydrogen atom)", "enthalpy_of_homolysis_kcal_per_mol": 113.0}
{"bond": "C-H", "radicals_formed": "COC(=O)c1cccc2[c]cc(CO)cc12 + [H] (hydrogen atom)", "enthalpy_of_homolysis_kcal_per_mol": 113.0}
{"bond": "C-H", "radicals_formed": "COC(=O)c1cccc2c[c]c(CO)cc12 + [H] (hydrogen atom)", "enthalpy_of_homolysis_kcal_per_mol": 113.6}
{"bond": "C-H", "radicals_formed": "COC(=O)c1cccc2ccc([CH]O)cc12 + [H] (hydrogen atom)", "enthalpy_of_homolysis_kcal_per_mol": 82.3}
{"bond": "O-H", "radicals_formed": "COC(=O)c1cccc2ccc(C[O])cc12 + [H] (hydrogen atom)", "enthalpy_of_homolysis_kcal_per_mol": 105.3}
{"bond": "C-H", "radicals_formed": "COC(=O)c1cccc2ccc(CO)[c]c12 + [H] (hydrogen atom)", "enthalpy_of_homolysis_kcal_per_mol": 112.2}

## COC(=O)c1cccc2ccc(Cl)cc12

{"bond": "C-O", "radicals_formed": "[CH3] (methyl radical) + [O]C(=O)c1cccc2ccc(Cl)cc12", "enthalpy_of_homolysis_kcal_per_mol": 86.8}
{"bond": "C-O", "radicals_formed": "C[O] (methoxy radical) + O=[C]c1cccc2ccc(Cl)cc12", "enthalpy_of_homolysis_kcal_per_mol": 98.5}
{"bond": "C-C", "radicals_formed": "CO[C]=O + Clc1ccc2ccc[c]c2c1", "enthalpy_of_homolysis_kcal_per_mol": 105.6}
{"bond": "C-Cl", "radicals_formed": "COC(=O)c1cccc2cc[c]cc12 + [Cl] (chlorine atom)", "enthalpy_of_homolysis_kcal_per_mol": 96.9}
{"bond": "C-H", "radicals_formed": "[CH2]OC(=O)c1cccc2ccc(Cl)cc12 + [H] (hydrogen atom)", "enthalpy_of_homolysis_kcal_per_mol": 99.2}
{"bond": "C-H", "radicals_formed": "COC(=O)c1[c]ccc2ccc(Cl)cc12 + [H] (hydrogen atom)", "enthalpy_of_homolysis_kcal_per_mol": 113.0}
{"bond": "C-H", "radicals_formed": "COC(=O)c1c[c]cc2ccc(Cl)cc12 + [H] (hydrogen atom)", "enthalpy_of_homolysis_kcal_per_mol": 113.3}
{"bond": "C-H", "radicals_formed": "COC(=O)c1cc[c]c2ccc(Cl)cc12 + [H] (hydrogen atom)", "enthalpy_of_homolysis_kcal_per_mol": 113.2}
{"bond": "C-H", "radicals_formed": "COC(=O)c1cccc2[c]cc(Cl)cc12 + [H] (hydrogen atom)", "enthalpy_of_homolysis_kcal_per_mol": 113.3}
{"bond": "C-H", "radicals_formed": "COC(=O)c1cccc2c[c]c(Cl)cc12 + [H] (hydrogen atom)", "enthalpy_of_homolysis_kcal_per_mol": 114.6}
{"bond": "C-H", "radicals_formed": "COC(=O)c1cccc2ccc(Cl)[c]c12 + [H] (hydrogen atom)", "enthalpy_of_homolysis_kcal_per_mol": 113.8}

## COC(=O)c1cccc2ccc(F)cc12

{"bond": "C-O", "radicals_formed": "[CH3] (methyl radical) + [O]C(=O)c1cccc2ccc(F)cc12", "enthalpy_of_homolysis_kcal_per_mol": 86.8}
{"bond": "C-O", "radicals_formed": "C[O] (methoxy radical) + O=[C]c1cccc2ccc(F)cc12", "enthalpy_of_homolysis_kcal_per_mol": 98.5}
{"bond": "C-C", "radicals_formed": "CO[C]=O + Fc1ccc2ccc[c]c2c1", "enthalpy_of_homolysis_kcal_per_mol": 105.9}
{"bond": "C-F", "radicals_formed": "COC(=O)c1cccc2cc[c]cc12 + [F] (fluorine atom)", "enthalpy_of_homolysis_kcal_per_mol": 126.6}
{"bond": "C-H", "radicals_formed": "[CH2]OC(=O)c1cccc2ccc(F)cc12 + [H] (hydrogen atom)", "enthalpy_of_homolysis_kcal_per_mol": 99.2}
{"bond": "C-H", "radicals_formed": "COC(=O)c1[c]ccc2ccc(F)cc12 + [H] (hydrogen atom)", "enthalpy_of_homolysis_kcal_per_mol": 113.0}
{"bond": "C-H", "radicals_formed": "COC(=O)c1c[c]cc2ccc(F)cc12 + [H] (hydrogen atom)", "enthalpy_of_homolysis_kcal_per_mol": 113.4}
{"bond": "C-H", "radicals_formed": "COC(=O)c1cc[c]c2ccc(F)cc12 + [H] (hydrogen atom)", "enthalpy_of_homolysis_kcal_per_mol": 113.1}
{"bond": "C-H", "radicals_formed": "COC(=O)c1cccc2[c]cc(F)cc12 + [H] (hydrogen atom)", "enthalpy_of_homolysis_kcal_per_mol": 113.5}
{"bond": "C-H", "radicals_formed": "COC(=O)c1cccc2c[c]c(F)cc12 + [H] (hydrogen atom)", "enthalpy_of_homolysis_kcal_per_mol": 115.2}
{"bond": "C-H", "radicals_formed": "COC(=O)c1cccc2ccc(F)[c]c12 + [H] (hydrogen atom)", "enthalpy_of_homolysis_kcal_per_mol": 114.8}

## COC(=O)c1cccc2ccc(N(C)C)cc12

{"bond": "C-O", "radicals_formed": "[CH3] (methyl radical) + CN(C)c1ccc2cccc(C([O])=O)c2c1", "enthalpy_of_homolysis_kcal_per_mol": 85.6}
{"bond": "C-O", "radicals_formed": "C[O] (methoxy radical) + CN(C)c1ccc2cccc([C]=O)c2c1", "enthalpy_of_homolysis_kcal_per_mol": 97.6}
{"bond": "C-C", "radicals_formed": "CO[C]=O + CN(C)c1ccc2ccc[c]c2c1", "enthalpy_of_homolysis_kcal_per_mol": 106.2}
{"bond": "C-N", "radicals_formed": "COC(=O)c1cccc2cc[c]cc12 + C[N]C", "enthalpy_of_homolysis_kcal_per_mol": 95.8}
{"bond": "C-N", "radicals_formed": "C[N]c1ccc2cccc(C(=O)OC)c2c1 + [CH3] (methyl radical)", "enthalpy_of_homolysis_kcal_per_mol": 69.4}
{"bond": "C-H", "radicals_formed": "[CH2]OC(=O)c1cccc2ccc(N(C)C)cc12 + [H] (hydrogen atom)", "enthalpy_of_homolysis_kcal_per_mol": 98.9}
{"bond": "C-H", "radicals_formed": "COC(=O)c1[c]ccc2ccc(N(C)C)cc12 + [H] (hydrogen atom)", "enthalpy_of_homolysis_kcal_per_mol": 112.5}
{"bond": "C-H", "radicals_formed": "COC(=O)c1c[c]cc2ccc(N(C)C)cc12 + [H] (hydrogen atom)", "enthalpy_of_homolysis_kcal_per_mol": 113.3}
{"bond": "C-H", "radicals_formed": "COC(=O)c1cc[c]c2ccc(N(C)C)cc12 + [H] (hydrogen atom)", "enthalpy_of_homolysis_kcal_per_mol": 112.8}
{"bond": "C-H", "radicals_formed": "COC(=O)c1cccc2[c]cc(N(C)C)cc12 + [H] (hydrogen atom)", "enthalpy_of_homolysis_kcal_per_mol": 112.8}
{"bond": "C-H", "radicals_formed": "COC(=O)c1cccc2c[c]c(N(C)C)cc12 + [H] (hydrogen atom)", "enthalpy_of_homolysis_kcal_per_mol": 111.0}
{"bond": "C-H", "radicals_formed": "[CH2]N(C)c1ccc2cccc(C(=O)OC)c2c1 + [H] (hydrogen atom)", "enthalpy_of_homolysis_kcal_per_mol": 89.8}
{"bond": "C-H", "radicals_formed": "COC(=O)c1cccc2ccc(N(C)C)[c]c12 + [H] (hydrogen atom)", "enthalpy_of_homolysis_kcal_per_mol": 110.7}

## COC(=O)c1cccc2ccc(N)cc12

{"bond": "C-O", "radicals_formed": "[CH3] (methyl radical) + Nc1ccc2cccc(C([O])=O)c2c1", "enthalpy_of_homolysis_kcal_per_mol": 85.8}
{"bond": "C-O", "radicals_formed": "C[O] (methoxy radical) + Nc1ccc2cccc([C]=O)c2c1", "enthalpy_of_homolysis_kcal_per_mol": 97.8}
{"bond": "C-C", "radicals_formed": "CO[C]=O + Nc1ccc2ccc[c]c2c1", "enthalpy_of_homolysis_kcal_per_mol": 106.3}
{"bond": "C-N", "radicals_formed": "COC(=O)c1cccc2cc[c]cc12 + [NH2] (amino radical)", "enthalpy_of_homolysis_kcal_per_mol": 105.1}
{"bond": "C-H", "radicals_formed": "[CH2]OC(=O)c1cccc2ccc(N)cc12 + [H] (hydrogen atom)", "enthalpy_of_homolysis_kcal_per_mol": 98.9}
{"bond": "C-H", "radicals_formed": "COC(=O)c1[c]ccc2ccc(N)cc12 + [H] (hydrogen atom)", "enthalpy_of_homolysis_kcal_per_mol": 112.6}
{"bond": "C-H", "radicals_formed": "COC(=O)c1c[c]cc2ccc(N)cc12 + [H] (hydrogen atom)", "enthalpy_of_homolysis_kcal_per_mol": 113.4}
{"bond": "C-H", "radicals_formed": "COC(=O)c1cc[c]c2ccc(N)cc12 + [H] (hydrogen atom)", "enthalpy_of_homolysis_kcal_per_mol": 112.8}
{"bond": "C-H", "radicals_formed": "COC(=O)c1cccc2[c]cc(N)cc12 + [H] (hydrogen atom)", "enthalpy_of_homolysis_kcal_per_mol": 113.1}
{"bond": "C-H", "radicals_formed": "COC(=O)c1cccc2c[c]c(N)cc12 + [H] (hydrogen atom)", "enthalpy_of_homolysis_kcal_per_mol": 113.2}
{"bond": "N-H", "radicals_formed": "COC(=O)c1cccc2ccc([NH])cc12 + [H] (hydrogen atom)", "enthalpy_of_homolysis_kcal_per_mol": 90.4}
{"bond": "C-H", "radicals_formed": "COC(=O)c1cccc2ccc(N)[c]c12 + [H] (hydrogen atom)", "enthalpy_of_homolysis_kcal_per_mol": 112.9}